A relaxed molecule, computed positions (Å). Atoms in the order of the SMILES, hydrogens last

C#CC[C@H]1N[C@H]1S

14
C#CC[C@H]1N[C@H]1S
C 2.417 -1.268 0.786
C 1.736 -0.587 0.062
C 0.882 0.245 -0.784
C -0.224 0.882 0.018
N -1.432 1.243 -0.728
C -1.502 0.182 0.282
S -1.875 -1.430 -0.388
H 3.025 -1.874 1.412
H 1.479 1.024 -1.260
H 0.439 -0.359 -1.575
H 0.104 1.557 0.799
H -1.845 2.092 -0.366
H -2.009 0.414 1.208
H -1.196 -2.120 0.537

Bonds of each atom but hydrogen, with their lengths:
C1: C2 1.205, H8 1.062
C2: C1 1.205, C3 1.462
C3: C2 1.462, C4 1.507, H9 1.091, H10 1.089
C4: C3 1.507, N5 1.465, C6 1.481, H11 1.083
N5: C4 1.465, C6 1.467, H12 1.011
C6: C4 1.481, N5 1.467, S7 1.785, H13 1.081
S7: C6 1.785, H14 1.339